# Calculated enthalpies of isomers of C13H20N2O4 (gas phase, 298.15 K, machine-learned potential, ±3 kJ/mol)

isomer: ΔH relative to the lowest isomer listed (kJ/mol)
COC[C@](C)(c1cccc(C(=O)OC)c1)[C@@H](O)NN: 0
COc1cc(OC[C@H](C)[N+](=O)[O-])c(C)c(N(C)C)c1: 239